## Reaction enthalpies from bond strengths (calculated, gas phase, 298.15 K, bond dissociation enthalpies in kcal/mol, machine-learned potential, ±0.5 kcal/mol)

CSc1cc(N)on1 + [H][H] → Nc1ccno1 + CS; broken C-S in CSc1cc(N)on1 91.1, H-H in [H][H] 104.1; formed C-H in Nc1ccno1 116.0, S-H in CS 86.1; ΔH 195.2 - 202.1 = -6.9 kcal/mol